**Calculated conformers (isolated molecules, atoms numbered as in the SMILES, hydrogens last, ±0.1 kcal/mol)**

CC(=O)OOC(=O)CCl:

{"conformer": "1", "shape": "C1-C2-O4-O5 178°; C2-O4-O5-C6 -77°; O4-O5-C6-O7 -4°; O5-C6-C8-Cl9 161°", "relative_energy_kcal_per_mol": 0.00}
{"conformer": "2", "shape": "C1-C2-O4-O5 -178°; C2-O4-O5-C6 80°; O4-O5-C6-O7 -2°; O5-C6-C8-Cl9 -79°", "relative_energy_kcal_per_mol": 0.29}
{"conformer": "3", "shape": "C1-C2-O4-O5 178°; C2-O4-O5-C6 -79°; O4-O5-C6-O7 0°; O5-C6-C8-Cl9 -93°", "relative_energy_kcal_per_mol": 0.92}
{"conformer": "4", "shape": "C1-C2-O4-O5 -2°; C2-O4-O5-C6 93°; O4-O5-C6-O7 -6°; O5-C6-C8-Cl9 79°", "relative_energy_kcal_per_mol": 3.82}
{"conformer": "5", "shape": "C1-C2-O4-O5 -172°; C2-O4-O5-C6 -95°; O4-O5-C6-O7 -177°; O5-C6-C8-Cl9 -176°", "relative_energy_kcal_per_mol": 4.56}

CC(=O)OOC(=O)C[SiH3]:

{"conformer": "1", "shape": "C1-C2-O4-O5 178°; C2-O4-O5-C6 -76°; O4-O5-C6-O7 -5°; O5-C6-C8-Si9 -90°", "relative_energy_kcal_per_mol": 0.00}
{"conformer": "2", "shape": "C1-C2-O4-O5 -178°; C2-O4-O5-C6 -77°; O4-O5-C6-O7 -5°; O5-C6-C8-Si9 -89°", "relative_energy_kcal_per_mol": 0.14}
{"conformer": "3", "shape": "C1-C2-O4-O5 -177°; C2-O4-O5-C6 80°; O4-O5-C6-O7 -3°; O5-C6-C8-Si9 -100°", "relative_energy_kcal_per_mol": 0.75}
{"conformer": "4", "shape": "C1-C2-O4-O5 -1°; C2-O4-O5-C6 92°; O4-O5-C6-O7 -11°; O5-C6-C8-Si9 -102°", "relative_energy_kcal_per_mol": 4.64}

CC(=O)OOC(=O)C[Si](C)(C)C:

{"conformer": "1", "shape": "C1-C2-O4-O5 -177°; C2-O4-O5-C6 77°; O4-O5-C6-O7 1°; O5-C6-C8-Si9 89°; C6-C8-Si9-C10 168°", "relative_energy_kcal_per_mol": 0.00}
{"conformer": "2", "shape": "C1-C2-O4-O5 -179°; C2-O4-O5-C6 -79°; O4-O5-C6-O7 -2°; O5-C6-C8-Si9 -89°; C6-C8-Si9-C10 -168°", "relative_energy_kcal_per_mol": 0.16}
{"conformer": "3", "shape": "C1-C2-O4-O5 176°; C2-O4-O5-C6 -80°; O4-O5-C6-O7 3°; O5-C6-C8-Si9 99°; C6-C8-Si9-C10 -56°", "relative_energy_kcal_per_mol": 1.54}